Computed bonds broken and formed (isolated molecules, 298.15 K, bond dissociation enthalpies in kJ/mol, machine-learned potential, ±2 kJ/mol)

C=CC(OC(C)=O)OC(F)(F)F + C → C=CC(C)OC(F)(F)F + CC(=O)O: ΔH -21.4 kJ/mol
  broken: C-O in C=CC(OC(C)=O)OC(F)(F)F 314.8, C-H in C 438.0
  formed: C-C in C=CC(C)OC(F)(F)F 316.9, O-H in CC(=O)O 457.3